## Reaction enthalpies from bond strengths (computed, isolated molecules, 298.15 K, bond dissociation enthalpies in kcal/mol, machine-learned potential, ±0.5 kcal/mol)

c1ccc(COCC2CC2)cc1 + OO (hydrogen peroxide) → OCOCC1CC1 + Oc1ccccc1 (phenol): ΔH -59.6 kcal/mol
  broken: C-C in c1ccc(COCC2CC2)cc1 99.2, O-O in OO (hydrogen peroxide) 50.1
  formed: C-O in OCOCC1CC1 97.6, C-O in Oc1ccccc1 (phenol) 111.3

C=CCOC(=O)C(N)c1ccccc1 + ClCl (chlorine) → C=CCOC(=O)C(N)c1cccc(Cl)c1 + Cl (hydrogen chloride): ΔH -29.6 kcal/mol
  broken: C-H in C=CCOC(=O)C(N)c1ccccc1 112.6, Cl-Cl in ClCl (chlorine) 57.8
  formed: C-Cl in C=CCOC(=O)C(N)c1cccc(Cl)c1 97.0, H-Cl in Cl (hydrogen chloride) 103.0

N#CCSCCl + F (hydrogen fluoride) → N#CCSC(F)Cl + [H][H] (hydrogen): ΔH 22.2 kcal/mol
  broken: C-H in N#CCSCCl 94.2, F-H in F (hydrogen fluoride) 136.3
  formed: C-F in N#CCSC(F)Cl 104.2, H-H in [H][H] (hydrogen) 104.1

CCc1cc(Cl)on1 + BrBr (bromine) → Br (hydrogen bromide) + Clc1cc(CCBr)no1: ΔH -10.1 kcal/mol
  broken: H-C in CCc1cc(Cl)on1 101.9, Br-Br in BrBr (bromine) 46.0
  formed: H-Br in Br (hydrogen bromide) 87.2, C-Br in Clc1cc(CCBr)no1 70.8